## Effects of one substituent (computed, isolated molecules, 298.15 K, ±2 kJ/mol)

### Bond dissociation enthalpy

substituent	molecule	product	bond dissociation enthalpy (kJ/mol)
hydroxymethyl	CC(CCCO)C(C)(C)C	[CH3] + CC(C)(C)[CH]CCCO	358
cyano	CC(CCC#N)C(C)(C)C	[CH3] + CC(C)(C)[CH]CCC#N	361
phenyl	CC(CCc1ccccc1)C(C)(C)C	[CH3] + CC(C)(C)[CH]CCc1ccccc1	361
hydroxy	CC(CCO)C(C)(C)C	[CH3] + CC(C)(C)[CH]CCO	357
mercapto	CC(CCS)C(C)(C)C	[CH3] + CC(C)(C)[CH]CCS	359
bromo	CC(CCBr)C(C)(C)C	[CH3] + CC(C)(C)[CH]CCBr	361
methoxycarbonyl	COC(=O)CCC(C)C(C)(C)C	COC(=O)CC[CH]C(C)(C)C + [CH3]	359
vinyl	C=CCCC(C)C(C)(C)C	C=CCC[CH]C(C)(C)C + [CH3]	359

### Deprotonation enthalpy

substituent	molecule	product	deprotonation enthalpy (kJ/mol)
isopropyl	CC(C)C(N)C(=O)OCCl	CC(C)[C-](N)C(=O)OCCl	1502
ethynyl	C#CC(N)C(=O)OCCl	C#C[C-](N)C(=O)OCCl	1436
carboxy	NC(C(=O)O)C(=O)OCCl	N[C-](C(=O)O)C(=O)OCCl	1399
acetamido	CC(=O)NC(N)C(=O)OCCl	CC(=O)N[C-](N)C(=O)OCCl	1474
carbamoyl	NC(=O)C(N)C(=O)OCCl	NC(=O)[C-](N)C(=O)OCCl	1414
trifluoromethyl	NC(C(=O)OCCl)C(F)(F)F	N[C-](C(=O)OCCl)C(F)(F)F	1442
mercapto	NC(S)C(=O)OCCl	N[C-](S)C(=O)OCCl	1474
ethyl	CCC(N)C(=O)OCCl	CC[C-](N)C(=O)OCCl	1524